**Conformers of CC(C)CSCOC(F)(F)F (calculated, isolated molecules, atoms numbered as in the SMILES, hydrogens last, ±0.4 kJ/mol)**

conformer,shape,relative energy (kJ/mol)
1,C1-C2-C4-S5 -66°; C2-C4-S5-C6 -75°; C4-S5-C6-O7 -69°; S5-C6-O7-C8 150°; C6-O7-C8-F9 56°,0.00
2,C1-C2-C4-S5 58°; C2-C4-S5-C6 72°; C4-S5-C6-O7 -81°; S5-C6-O7-C8 180°; C6-O7-C8-F9 180°,0.90
3,C1-C2-C4-S5 64°; C2-C4-S5-C6 174°; C4-S5-C6-O7 -71°; S5-C6-O7-C8 153°; C6-O7-C8-F9 -65°,2.75
4,C1-C2-C4-S5 173°; C2-C4-S5-C6 -173°; C4-S5-C6-O7 -71°; S5-C6-O7-C8 173°; C6-O7-C8-F9 177°,2.90
5,C1-C2-C4-S5 -63°; C2-C4-S5-C6 97°; C4-S5-C6-O7 71°; S5-C6-O7-C8 -155°; C6-O7-C8-F9 64°,2.96